Conformers (computed, gas phase, atoms numbered as in the SMILES, hydrogens last, ±0.4 kJ/mol):

O=Cc1cocc1Cl

conformer,shape,ΔE (kJ/mol)
1,O1-C2-C3-C4 0°,0.00
2,O1-C2-C3-C4 -179°,3.22

O=Cc1cocc1O

conformer,shape,ΔE (kJ/mol)
1,O1-C2-C3-C4 -180°; C6-C7-O8-H12 180°; hydrogen bond O8-H···O1 2.00 Å,0.00
2,O1-C2-C3-C4 0°; C6-C7-O8-H12 2°,25.06
3,O1-C2-C3-C4 180°; C6-C7-O8-H12 -1°,29.90
4,O1-C2-C3-C4 0°; C6-C7-O8-H12 -180°,30.24

OCc1cocc1Br

conformer,shape,ΔE (kJ/mol)
1,H9-O1-C2-C3 -65°; O1-C2-C3-C4 -110°,0.00
2,H9-O1-C2-C3 -180°; O1-C2-C3-C4 -1°,3.13
3,H9-O1-C2-C3 -164°; O1-C2-C3-C4 -104°,6.18

OCc1cocc1F

conformer,shape,ΔE (kJ/mol)
1,H9-O1-C2-C3 54°; O1-C2-C3-C4 -109°,0.00
2,H9-O1-C2-C3 -180°; O1-C2-C3-C4 0°,1.42

Oc1cocc1Cc1ccccc1

conformer,shape,ΔE (kJ/mol)
1,H14-O1-C2-C3 154°; C5-C6-C7-C8 -130°; C6-C7-C8-C9 48°,0.00
2,H14-O1-C2-C3 -153°; C5-C6-C7-C8 127°; C6-C7-C8-C9 122°,0.03
3,H14-O1-C2-C3 1°; C5-C6-C7-C8 0°; C6-C7-C8-C9 -88°,4.93
4,H14-O1-C2-C3 -4°; C5-C6-C7-C8 -96°; C6-C7-C8-C9 -76°,7.82
5,H14-O1-C2-C3 4°; C5-C6-C7-C8 92°; C6-C7-C8-C9 60°,8.20

Oc1cocc1Cl

conformer,shape,ΔE (kJ/mol)
1,H8-O1-C2-C3 179°,0.00
2,H8-O1-C2-C3 1°,8.00